## Vibrations of C=C[C@@H](Cc1ccccc1)N/C=C/c1ccco1, C16H17NO (calculated, isolated molecules, harmonic)

Frequencies (harmonic, cm-1): 23, 33, 38, 60, 72, 83, 93, 124, 164, 206, 240, 279, 313, 333, 355, 402, 411, 430, 487, 501, 548, 587, 603, 626, 629, 683, 689, 713, 729, 760, 785, 824, 827, 833, 858, 862, 867, 898, 932, 938, 939, 946, 967, 990, 1007, 1018, 1019, 1028, 1049, 1054, 1085, 1103, 1108, 1149, 1174, 1182, 1199, 1210, 1218, 1233, 1259, 1291, 1300, 1308, 1325, 1330, 1348, 1355, 1360, 1374, 1424, 1457, 1482, 1491, 1525, 1533, 1545, 1614, 1632, 1654, 1690, 1717, 2964, 3046, 3100, 3138, 3158, 3168, 3170, 3187, 3188, 3196, 3208, 3216, 3236, 3256, 3267, 3293, 3581
Zero-point energy: 182.8 kcal/mol
Entropy at 298.15 K (vibrations below 60 cm^-1 counted as 60): 550.5 J/(mol K)
Rotational constants (GHz): 0.674, 0.195, 0.166